# Computed electron affinities of radicals (isolated molecules, 298.15 K, ±2 kJ/mol)

radical: anion | electron affinity (kJ/mol)
N#C[CH]CC(=O)C=C(O)C1CCC1: N#C[CH-]CC(=O)C=C(O)C1CCC1 | 171
CP(C)(=O)c1cccc(-c2ccc([NH])cc2)c1: CP(C)(=O)c1cccc(-c2ccc([NH-])cc2)c1 | 205
[S]C1CCN(c2ccccc2)CC1: [S-]C1CCN(c2ccccc2)CC1 | 221
N#CC[CH]C(=O)C=C(O)C1CCC1: N#CC[CH-]C(=O)C=C(O)C1CCC1 | 260
N#CCCC(=O)C=C([O])C1CCC1: N#CCCC(=O)C=C([O-])C1CCC1 | 315